Geometry and vibrations (calculated, gas phase, Å, at the energy minimum):

**OCCc1nsc(CSc2cccc(/N=N/c3ccnnn3)c2)n1, C14H13N7OS2**

Vibrational wavenumbers, cm⁻¹: 16, 24, 40, 44, 50, 63, 70, 80, 100, 106, 149, 161, 182, 223, 235, 262, 281, 290, 309, 334, 343, 347, 362, 412, 458, 476, 513, 549, 555, 558, 574, 592, 609, 644, 676, 681, 700, 718, 730, 737, 748, 803, 816, 829, 871, 880, 883, 910, 933, 938, 945, 953, 998, 1003, 1006, 1010, 1014, 1015, 1076, 1087, 1092, 1100, 1118, 1128, 1156, 1174, 1210, 1214, 1219, 1232, 1264, 1288, 1303, 1317, 1331, 1337, 1353, 1392, 1426, 1446, 1450, 1457, 1467, 1478, 1501, 1516, 1527, 1545, 1586, 1596, 1625, 1628, 3027, 3050, 3067, 3113, 3127, 3129, 3191, 3202, 3202, 3213, 3216, 3233, 3762
Zero-point energy: 706 kJ/mol
Entropy at 298.15 K (vibrations below 60 cm^-1 counted as 60): 644.0 J/(mol K)
Rotational constants (GHz): 0.303, 0.162, 0.125

37
OCCc1nsc(CSc2cccc(/N=N/c3ccnnn3)c2)n1
O 3.1921 2.3436 -0.6284
C 2.2696 1.6884 -1.4781
C 2.5616 0.2003 -1.6309
C 2.2780 -0.5730 -0.3832
N 1.7961 -1.7994 -0.4273
S 1.6105 -2.3244 1.1204
C 2.1861 -0.8616 1.7856
C 2.2105 -0.5687 3.2443
S 0.9600 0.6789 3.7196
C -0.4652 -0.0512 2.9597
C -1.2900 -0.9217 3.6805
C -2.3815 -1.5216 3.0638
C -2.6472 -1.2672 1.7233
C -1.8179 -0.4090 1.0083
N -2.1389 -0.2446 -0.3655
N -1.2565 0.3470 -1.0270
C -1.6237 0.4980 -2.3950
C -2.9254 0.4661 -2.8656
C -3.0444 0.6670 -4.2230
N -1.9840 0.8686 -5.0159
N -0.7734 0.8836 -4.4918
N -0.5801 0.7134 -3.1937
C -0.7370 0.2220 1.6247
N 2.5124 -0.0097 0.8471
H 3.1426 1.8919 0.2213
H 2.3509 2.1645 -2.4526
H 1.2420 1.8235 -1.1288
H 1.9586 -0.2164 -2.4349
H 3.6155 0.0772 -1.8905
H 2.0586 -1.4773 3.8238
H 3.1650 -0.1240 3.5213
H -1.0690 -1.1179 4.7203
H -3.0194 -2.1885 3.6252
H -3.4805 -1.7307 1.2148
H -3.7652 0.2999 -2.2099
H -4.0015 0.6752 -4.7243
H -0.1090 0.8977 1.0627

**OCCn1cccn1, C5H8N2O**

Vibrational wavenumbers, cm⁻¹: 42, 145, 170, 317, 350, 496, 600, 627, 660, 687, 760, 846, 895, 899, 935, 955, 991, 1070, 1102, 1113, 1117, 1200, 1248, 1264, 1321, 1363, 1397, 1404, 1444, 1475, 1488, 1499, 1511, 1558, 3008, 3065, 3098, 3125, 3258, 3264, 3286, 3702
Zero-point energy: 351 kJ/mol
Entropy at 298.15 K (vibrations below 60 cm^-1 counted as 60): 351.0 J/(mol K)
Rotational constants (GHz): 5.032, 1.504, 1.226

16
OCCn1cccn1
O 2.3750 -0.6607 -0.8189
C 1.2332 -1.4824 -0.7868
C 0.3764 -1.2366 0.4435
N -0.2929 0.0489 0.3714
C -1.6098 0.3132 0.4979
C -1.7676 1.6731 0.3296
C -0.4680 2.1486 0.1005
N 0.4255 1.1611 0.1280
H 2.0671 0.2407 -0.6514
H 1.5846 -2.5132 -0.7693
H 0.6158 -1.3476 -1.6816
H 1.0006 -1.2666 1.3361
H -0.4004 -1.9950 0.5258
H -2.3178 -0.4723 0.6942
H -2.6835 2.2328 0.3653
H -0.1382 3.1559 -0.0843

**OCCn1ccnc1, C5H8N2O**

Vibrational wavenumbers, cm⁻¹: 48, 84, 170, 274, 338, 372, 498, 639, 668, 675, 736, 831, 876, 886, 915, 945, 1052, 1077, 1094, 1106, 1139, 1203, 1250, 1266, 1316, 1380, 1394, 1399, 1418, 1436, 1486, 1509, 1540, 1542, 3025, 3063, 3110, 3126, 3254, 3256, 3277, 3821
Zero-point energy: 350 kJ/mol
Entropy at 298.15 K (vibrations below 60 cm^-1 counted as 60): 359.6 J/(mol K)
Rotational constants (GHz): 4.539, 1.443, 1.334

16
OCCn1ccnc1
O 0.0518 -0.8455 2.1860
C -0.7584 0.2253 1.7529
C -0.0529 1.0847 0.7170
N 0.2620 0.3203 -0.4721
C -0.6207 -0.0800 -1.4482
C 0.1008 -0.8764 -2.2951
N 1.4014 -0.9840 -1.8647
C 1.4564 -0.2585 -0.7715
H 0.1916 -1.4351 1.4405
H -1.7074 -0.1371 1.3474
H -0.9729 0.8276 2.6338
H 0.8826 1.4593 1.1284
H -0.6761 1.9353 0.4405
H -1.6468 0.2412 -1.4515
H -0.2377 -1.3700 -3.1888
H 2.3263 -0.1072 -0.1546

**OCCn1ccnc1O, C5H8N2O2**

Vibrational wavenumbers, cm⁻¹: 48, 83, 147, 236, 298, 336, 361, 404, 464, 503, 636, 665, 700, 737, 754, 857, 887, 928, 963, 1063, 1092, 1106, 1129, 1194, 1220, 1244, 1305, 1330, 1391, 1394, 1408, 1426, 1480, 1511, 1551, 1592, 1606, 3033, 3074, 3111, 3134, 3265, 3287, 3817, 3823
Zero-point energy: 362 kJ/mol
Entropy at 298.15 K (vibrations below 60 cm^-1 counted as 60): 380.2 J/(mol K)
Rotational constants (GHz): 2.694, 1.382, 1.064

17
OCCn1ccnc1O
O -1.9096 -0.8584 1.2721
C -1.8158 0.4381 0.7176
C -1.1190 0.4276 -0.6317
N 0.2463 -0.0440 -0.5128
C 0.7029 -1.3540 -0.6081
C 2.0294 -1.3050 -0.3019
N 2.4164 -0.0074 -0.0089
C 1.3223 0.6857 -0.1449
O 1.1831 2.0097 0.0418
H -1.0196 -1.1671 1.4608
H -1.2937 1.1216 1.3924
H -2.8366 0.7948 0.5927
H -1.1039 1.4298 -1.0570
H -1.6420 -0.2389 -1.3145
H 0.0474 -2.1555 -0.8943
H 2.7354 -2.1150 -0.2782
H 2.0570 2.3379 0.2750

**OCCn1cnnc1NO, C4H8N4O2**

Vibrational wavenumbers, cm⁻¹: 85, 120, 145, 182, 210, 273, 339, 413, 440, 489, 520, 614, 664, 685, 696, 786, 833, 883, 911, 958, 970, 1025, 1069, 1093, 1106, 1208, 1233, 1252, 1305, 1378, 1388, 1409, 1418, 1455, 1472, 1485, 1501, 1506, 1567, 1592, 3035, 3070, 3110, 3127, 3264, 3530, 3692, 3734
Zero-point energy: 378 kJ/mol
Entropy at 298.15 K (vibrations below 60 cm^-1 counted as 60): 388.5 J/(mol K)
Rotational constants (GHz): 2.114, 1.211, 0.881

18
OCCn1cnnc1NO
O 0.9553 1.7468 1.0082
C 1.3369 0.4105 1.2766
C 1.1602 -0.5236 0.0897
N -0.2268 -0.8768 -0.1831
C -0.7784 -2.1266 -0.1248
N -2.0405 -2.1105 -0.4481
N -2.3561 -0.8005 -0.7625
C -1.2678 -0.1016 -0.5963
N -1.1976 1.2928 -0.6805
O -0.2109 1.6779 -1.6470
H -0.0054 1.7663 0.9022
H 2.3964 0.4418 1.5252
H 0.7959 0.0146 2.1398
H 1.5985 -0.0798 -0.8024
H 1.6784 -1.4593 0.2964
H -0.2102 -3.0006 0.1432
H -2.0850 1.6234 -1.0419
H 0.4570 2.1051 -1.0948

**OCCn1cnnn1, C3H6N4O**

Vibrational wavenumbers, cm⁻¹: 38, 159, 160, 294, 344, 498, 540, 655, 686, 732, 865, 895, 950, 991, 1050, 1100, 1114, 1125, 1190, 1207, 1248, 1281, 1331, 1381, 1407, 1455, 1459, 1491, 1507, 1528, 3020, 3072, 3109, 3132, 3289, 3764
Zero-point energy: 288 kJ/mol
Entropy at 298.15 K (vibrations below 60 cm^-1 counted as 60): 349.2 J/(mol K)
Rotational constants (GHz): 5.392, 1.486, 1.219

14
OCCn1cnnn1
O 1.1679 -2.0341 0.2358
C -0.1929 -1.6852 0.1936
C -0.4658 -0.5006 -0.7181
N 0.0018 0.7448 -0.1240
C -0.5665 1.9546 -0.0659
N 0.2339 2.7799 0.5711
N 1.3185 2.0434 0.9079
N 1.1924 0.8253 0.4950
H 1.6516 -1.2652 0.5583
H -0.7236 -2.5479 -0.2050
H -0.5890 -1.4725 1.1914
H -1.5349 -0.3857 -0.8877
H 0.0362 -0.6478 -1.6729
H -1.5297 2.1910 -0.4794